Enthalpies of homolysis (computed, gas phase, 298.15 K, from a machine-learned potential, ±0.5 kcal/mol)

FCc1ccc(C(F)(F)F)cc1:

| bond | radicals formed | enthalpy of homolysis (kcal/mol) |
| --- | --- | --- |
| C-H | F[CH]c1ccc(C(F)(F)F)cc1 + [H] | 87.1 |
| C-F | [F] + [CH2]c1ccc(C(F)(F)F)cc1 | 98.7 |
| C-C | [CH2]F + FC(F)(F)c1cc[c]cc1 | 103.6 |
| C-C | FCc1cc[c]cc1 + F[C](F)F | 110.5 |
| C-H | FCc1[c]cc(C(F)(F)F)cc1 + [H] | 113.2 |
| C-H | FCc1c[c]c(C(F)(F)F)cc1 + [H] | 114.2 |
| C-F | FCc1ccc([C](F)F)cc1 + [F] | 119.4 |

Cc1nc(Br)c[nH]1:

| bond | radicals formed | enthalpy of homolysis (kcal/mol) |
| --- | --- | --- |
| C-Br | Cc1n[c]c[nH]1 + [Br] | 85.3 |
| C-H | [CH2]c1nc(Br)c[nH]1 + [H] | 89.7 |
| N-H | CC1=NC(Br)=C[N]1 + [H] | 90.4 |
| C-C | [CH3] + Brc1c[nH][c]n1 | 110.9 |
| C-H | Cc1nc(Br)[c][nH]1 + [H] | 121.8 |